Vibrations (computed, gas phase, harmonic)

**C[S@@](=O)/C=C\C=N\[SiH3], C4H9NOSSi**

Vibrational wavenumbers, cm⁻¹: 38, 82, 89, 135, 180, 205, 227, 252, 303, 332, 364, 479, 607, 672, 689, 709, 727, 749, 842, 954, 963, 964, 968, 979, 997, 1016, 1069, 1125, 1228, 1330, 1354, 1399, 1455, 1473, 1628, 1675, 2224, 2267, 2269, 3048, 3092, 3148, 3158, 3162, 3170
Zero-point energy: 321.8 kJ/mol
Entropy at 298.15 K (vibrations below 60 cm^-1 counted as 60): 424.2 J/(mol K)
Rotational constants (GHz): 3.640, 0.570, 0.525

**C[Si](C)(C)c1nc(B(O)O)nnc1F, C6H11BFN3O2Si**

Vibrational wavenumbers, cm⁻¹: 30, 55, 79, 93, 99, 136, 146, 162, 166, 181, 182, 186, 220, 242, 302, 335, 343, 431, 434, 524, 548, 566, 618, 634, 668, 672, 687, 692, 710, 715, 726, 776, 779, 831, 862, 873, 875, 915, 1038, 1066, 1096, 1153, 1217, 1293, 1294, 1299, 1304, 1367, 1449, 1455, 1458, 1461, 1468, 1471, 1478, 1506, 1528, 1572, 3032, 3033, 3035, 3114, 3115, 3119, 3124, 3126, 3126, 3824, 3829
Zero-point energy: 478.2 kJ/mol
Entropy at 298.15 K (vibrations below 60 cm^-1 counted as 60): 533.3 J/(mol K)
Rotational constants (GHz): 0.983, 0.390, 0.306

**Nc1ccc(CC(=S)c2ccccc2)cc1, C14H13NS**

Vibrational wavenumbers, cm⁻¹: 10, 23, 50, 71, 121, 162, 220, 237, 277, 313, 352, 398, 400, 405, 415, 423, 485, 510, 535, 619, 624, 636, 651, 694, 710, 741, 769, 802, 829, 836, 853, 859, 899, 947, 950, 975, 995, 1012, 1015, 1028, 1034, 1055, 1093, 1104, 1144, 1164, 1176, 1200, 1206, 1207, 1225, 1285, 1306, 1316, 1342, 1347, 1359, 1361, 1470, 1481, 1488, 1527, 1558, 1623, 1632, 1642, 1657, 1675, 3044, 3102, 3160, 3169, 3179, 3183, 3185, 3193, 3202, 3209, 3223, 3566, 3669
Zero-point energy: 613.8 kJ/mol
Entropy at 298.15 K (vibrations below 60 cm^-1 counted as 60): 493.7 J/(mol K)
Rotational constants (GHz): 0.704, 0.312, 0.254

**N[C@@H](O)/C=C/C(=O)Cc1ccccc1, C11H13NO2**

Vibrational wavenumbers, cm⁻¹: 21, 25, 32, 74, 115, 132, 144, 225, 270, 313, 320, 347, 364, 410, 450, 478, 506, 539, 583, 626, 643, 692, 716, 767, 822, 828, 862, 878, 902, 906, 935, 953, 991, 1008, 1017, 1019, 1050, 1087, 1096, 1120, 1128, 1174, 1187, 1201, 1218, 1224, 1285, 1296, 1302, 1329, 1339, 1366, 1409, 1438, 1472, 1488, 1533, 1632, 1652, 1664, 1694, 1755, 3050, 3068, 3118, 3172, 3173, 3180, 3184, 3187, 3197, 3208, 3508, 3604, 3802
Zero-point energy: 583.2 kJ/mol
Entropy at 298.15 K (vibrations below 60 cm^-1 counted as 60): 488.3 J/(mol K)
Rotational constants (GHz): 0.983, 0.383, 0.325

**N[C@@H](O)/C=C\C(=O)Cc1ccccc1, C11H13NO2**

Vibrational wavenumbers, cm⁻¹: 18, 24, 35, 81, 113, 166, 187, 260, 291, 316, 335, 373, 410, 430, 466, 480, 526, 559, 596, 628, 687, 708, 725, 762, 788, 842, 860, 862, 891, 934, 940, 978, 990, 1000, 1008, 1019, 1050, 1071, 1094, 1127, 1129, 1174, 1190, 1201, 1221, 1245, 1253, 1302, 1334, 1335, 1364, 1392, 1412, 1468, 1476, 1489, 1533, 1633, 1652, 1667, 1673, 1731, 3044, 3055, 3122, 3158, 3172, 3173, 3181, 3188, 3198, 3210, 3500, 3588, 3732
Zero-point energy: 585.1 kJ/mol
Entropy at 298.15 K (vibrations below 60 cm^-1 counted as 60): 478.5 J/(mol K)
Rotational constants (GHz): 1.346, 0.345, 0.322

**CP(C)[C@@H](Cl)CC[C@@H]1CO1, C7H14ClOP**

Vibrational wavenumbers, cm⁻¹: 39, 54, 67, 104, 128, 173, 195, 202, 206, 217, 252, 290, 359, 398, 429, 494, 634, 686, 734, 760, 768, 828, 833, 872, 884, 912, 952, 973, 1009, 1038, 1079, 1106, 1127, 1162, 1174, 1210, 1219, 1270, 1292, 1309, 1316, 1330, 1342, 1396, 1461, 1464, 1470, 1476, 1476, 1482, 1491, 1536, 3029, 3034, 3036, 3041, 3065, 3078, 3098, 3111, 3123, 3125, 3125, 3129, 3132, 3206
Zero-point energy: 526.4 kJ/mol
Entropy at 298.15 K (vibrations below 60 cm^-1 counted as 60): 473.6 J/(mol K)
Rotational constants (GHz): 1.840, 0.427, 0.386